Computed bond dissociation enthalpies of CC(=O)OC1CN(F)CCO1 (isolated molecules, 298.15 K, some bonds left out, from a machine-learned potential, ±0.5 kcal/mol)

bond,radicals formed,bond dissociation enthalpy (kcal/mol)
C-H,[CH2]C(=O)OC1CN(F)CCO1 + [H],99.3
C-H,CC(=O)O[C]1CN(F)CCO1 + [H],98.7
C-H,CC(=O)OC1CN(F)C[CH]O1 + [H],98.0
C-O,C[C]=O + [O]C1CN(F)CCO1,95.3
C-C,[CH3] + O=[C]OC1CN(F)CCO1,93.6
C-O,CC([O])=O + FN1C[CH]OCC1,89.5
F-N,CC(=O)OC1C[N]CCO1 + [F],70.3